## Electron affinities of radicals (calculated, gas phase, 298.15 K, ±0.02 eV)

| radical | anion | electron affinity (eV) |
| --- | --- | --- |
| [C]#CCC1CC1P(C)C | [C-]#CCC1CC1P(C)C | 3.090 |
| C=CC1CC1B([O])O | C=CC1CC1B([O-])O | 3.225 |